Computed electron affinities of radicals (isolated molecules, 298.15 K, ±0.5 kcal/mol)

radical: anion; electron affinity (kcal/mol)
C1CC2[N]NCC2N1: C1CC2[N-]NCC2N1; 5.4
C1CC2N[N]CC2N1: C1CC2N[N-]CC2N1; 8.5
C1CC2NNCC2[N]1: C1CC2NNCC2[N-]1; 25.1